Conformers of O=S(=O)(Nc1cnsn1)[C@H]1CC[C@H]2CCNC[C@H]2NC1, calculated (isolated molecules, atoms numbered as in the SMILES, hydrogens last, ±0.1 kcal/mol)

conformer: shape | ΔE (kcal/mol)
1: O1-S2-N4-C5 173°; S2-N4-C5-C6 42°; O1-S2-C10-C11 -51°; C12 on C13 equatorial; N19 on C18 axial | 0.00
2: O1-S2-N4-C5 58°; S2-N4-C5-C6 -47°; O1-S2-C10-C11 -161°; C12 on C13 axial; N19 on C18 equatorial | 0.60
3: O1-S2-N4-C5 49°; S2-N4-C5-C6 -61°; O1-S2-C10-C11 -167°; C12 on C13 axial; N19 on C18 equatorial | 1.60
4: O1-S2-N4-C5 -55°; S2-N4-C5-C6 51°; O1-S2-C10-C11 167°; C12 on C13 axial; N19 on C18 equatorial | 2.31
5: O1-S2-N4-C5 -173°; S2-N4-C5-C6 -50°; O1-S2-C10-C11 -77°; C12 on C13 axial; N19 on C18 equatorial | 2.71